# Computed reaction energies (gas phase, 298.15 K, machine-learned potential, ±2 kJ/mol)

reaction: type | heat of reaction (kJ/mol) | ΔG (kJ/mol) | log10 K
- O=CC1C2CCCC12 + CO (methanol) ⇌ COC(O)C1C2CCCC21: addition of methanol to the carbonyl group | -38 | 16 | -2.7
- O=CC1C2CCCC12 + [H][H] (hydrogen) ⇌ OCC1C2CCCC12: hydrogenation of the C=O bond | -60 | -23 | 4.1
- O=CC1C2CCCC12 + C#N (hydrogen cyanide) ⇌ N#CC(O)C1C2CCCC21: addition of hydrogen cyanide to the carbonyl group | -45 | 1 | -0.2
- O=CC1C2CCCC12 + [H][H] (hydrogen) ⇌ O=CCC1CCCC1: opening of the three-membered ring with hydrogen | -124 | -94 | 16.4